Computed electron affinities of radicals (isolated molecules, 298.15 K, ±0.6 kcal/mol)

| radical | anion | electron affinity (kcal/mol) |
| --- | --- | --- |
| [NH]CCc1cncs1 | [NH-]CCc1cncs1 | 31.5 |
| NCCc1n[nH]cc1[N]c1nc[nH]n1 | NCCc1n[nH]cc1[N-]c1nc[nH]n1 | 43.6 |
| [NH]CCc1nnns1 | [NH-]CCc1nnns1 | 49.4 |
| NCCC1=N[N]C=C1Nc1nc[nH]n1 | NCCc1n[n-]cc1Nc1nc[nH]n1 | 50.3 |
| NCCc1n[nH]cc1NC1=N[N]C=N1 | NCCc1n[nH]cc1Nc1nc[n-]n1 | 58.2 |